## Conformers, calculated (gas phase, atoms numbered as in the SMILES, hydrogens last, ±0.4 kJ/mol)

### CCOc1cc(O)cnn1

conformer: shape | energy above the lowest (kJ/mol)
1: C1-C2-O3-C4 -180°; C2-O3-C4-C5 180°; C5-C6-O7-H17 0° | 0.00
2: C1-C2-O3-C4 180°; C2-O3-C4-C5 180°; C5-C6-O7-H17 180° | 0.24
3: C1-C2-O3-C4 -81°; C2-O3-C4-C5 180°; C5-C6-O7-H17 -1° | 1.49
4: C1-C2-O3-C4 -81°; C2-O3-C4-C5 179°; C5-C6-O7-H17 179° | 1.84

### FC(F)(F)c1ccc(CBc2ccco2)cc1

1: F1-C2-C5-C6 -30°; C7-C8-C9-B10 86°; C8-C9-B10-C11 -94°; C9-B10-C11-C12 175° | 0.00
2: F1-C2-C5-C6 -138°; C7-C8-C9-B10 -90°; C8-C9-B10-C11 -93°; C9-B10-C11-C12 176° | 0.10
3: F1-C2-C5-C6 -43°; C7-C8-C9-B10 -84°; C8-C9-B10-C11 -2°; C9-B10-C11-C12 179° | 3.54
4: F1-C2-C5-C6 151°; C7-C8-C9-B10 90°; C8-C9-B10-C11 -179°; C9-B10-C11-C12 180° | 4.62

### C1C[C@H]2NCN[C@@H]2CCN1

conformer: shape; energy above the lowest (kJ/mol)
1: differs in other angles; 0.00
2: differs in other angles; 6.69
3: differs in other angles; 7.72

### C/C(=C/CCO)CC(=O)O

conformer: shape | energy above the lowest (kJ/mol)
1: C2-C3-C4-C5 -95°; C3-C4-C5-O6 70°; C4-C5-O6-H19 -61°; C1-C2-C7-C8 -58°; C2-C7-C8-O9 131° | 0.00
2: C2-C3-C4-C5 -122°; C3-C4-C5-O6 54°; C4-C5-O6-H19 27°; C1-C2-C7-C8 -91°; C2-C7-C8-O9 -42°; hydrogen bond O6-H···O9 1.97 Å | 1.99
3: C2-C3-C4-C5 96°; C3-C4-C5-O6 -68°; C4-C5-O6-H19 -89°; C1-C2-C7-C8 61°; C2-C7-C8-O9 -116°; hydrogen bond O10-H···O6 1.83 Å | 3.44
4: C2-C3-C4-C5 101°; C3-C4-C5-O6 -62°; C4-C5-O6-H19 56°; C1-C2-C7-C8 -74°; C2-C7-C8-O9 -3° | 4.67
5: C2-C3-C4-C5 -93°; C3-C4-C5-O6 -178°; C4-C5-O6-H19 -179°; C1-C2-C7-C8 -75°; C2-C7-C8-O9 -16° | 9.78